Calculated conformers (gas phase, atoms numbered as in the SMILES, hydrogens last, machine-learned potential, ±0.4 kJ/mol):

**COC(=O)[C@@H]1CC[C@@H]([Si](C)(C)C)C1=O**

conformer  shape                                                   ΔE (kJ/mol)
1          C1-O2-C3-O4 3°; O2-C3-C5-C6 -150°; C7-C8-Si9-C10 -170°  0.00
2          C1-O2-C3-O4 3°; O2-C3-C5-C6 -154°; C7-C8-Si9-C10 -175°  1.69
3          C1-O2-C3-O4 3°; O2-C3-C5-C6 -157°; C7-C8-Si9-C10 179°   1.76
4          C1-O2-C3-O4 -3°; O2-C3-C5-C6 50°; C7-C8-Si9-C10 -170°   3.33
5          C1-O2-C3-O4 -1°; O2-C3-C5-C6 59°; C7-C8-Si9-C10 58°     5.41

**COC(=O)[C@@H]1CC[C@H]([Si](C)(C)C)C1=O**

conformer  shape                                                  ΔE (kJ/mol)
1          C1-O2-C3-O4 3°; O2-C3-C5-C6 -143°; C7-C8-Si9-C10 66°   0.00
2          C1-O2-C3-O4 2°; O2-C3-C5-C6 -172°; C7-C8-Si9-C10 167°  1.96
3          C1-O2-C3-O4 -2°; O2-C3-C5-C6 58°; C7-C8-Si9-C10 63°    4.39

**C=C(C)C[P@@H]CC(C)=O**

conformer  shape                                                                    ΔE (kJ/mol)
1          C1-C2-C4-P5 -102°; C2-C4-P5-C6 78°; C4-P5-C6-C7 61°; P5-C6-C7-C8 91°     0.00
2          C1-C2-C4-P5 99°; C2-C4-P5-C6 -59°; C4-P5-C6-C7 -79°; P5-C6-C7-C8 -90°    2.84
3          C1-C2-C4-P5 105°; C2-C4-P5-C6 -39°; C4-P5-C6-C7 -74°; P5-C6-C7-C8 -168°  5.12
4          C1-C2-C4-P5 100°; C2-C4-P5-C6 -176°; C4-P5-C6-C7 52°; P5-C6-C7-C8 89°    5.67
5          C1-C2-C4-P5 104°; C2-C4-P5-C6 -179°; C4-P5-C6-C7 -79°; P5-C6-C7-C8 -87°  8.70

**CO/C=N/CCF**

conformer  shape                                                  ΔE (kJ/mol)
1          C1-O2-C3-N4 -1°; C3-N4-C5-C6 -110°; N4-C5-C6-F7 68°    0.00
2          C1-O2-C3-N4 0°; C3-N4-C5-C6 -180°; N4-C5-C6-F7 -180°   8.86
3          C1-O2-C3-N4 -175°; C3-N4-C5-C6 -107°; N4-C5-C6-F7 69°  22.58
4          C1-O2-C3-N4 -178°; C3-N4-C5-C6 177°; N4-C5-C6-F7 180°  32.28